# Bond lengths and angles of CC(=O)Cc1cc(CC(C)=O)[nH]n1, computed (gas phase, atoms numbered as in the SMILES, hydrogens last)

bond     length (Å)
C1-C2    1.505
C2=O3    1.211
C2-C4    1.520
C4-C5    1.495
C5:C6    1.410
C6:C7    1.379
C7-C8    1.492
C8-C9    1.516
C9-C10   1.503
C9=O11   1.213
C7:N12   1.351
N12:N13  1.344
N13:C5   1.331
C1-H14   1.091
C1-H15   1.089
C1-H16   1.085
C4-H17   1.088
C4-H18   1.090
C6-H19   1.076
C8-H20   1.096
C8-H21   1.090
C10-H22  1.091
C10-H23  1.085
C10-H24  1.090
N12-H25  1.005

angle      value (degrees)
C1-C2-O3   122.5
C1-C2-C4   116.2
O3-C2-C4   121.3
C2-C4-C5   109.8
C4-C5-C6   127.9
C4-C5-N13  120.7
C6-C5-N13  111.3
C5-C6-C7   104.9
C6-C7-C8   129.8
C6-C7-N12  106.1
C8-C7-N12  124.0
C7-C8-C9   116.3
C8-C9-C10  115.8
C8-C9-O11  122.3